Binding of pairs of molecules, calculated (isolated molecules, best geometry found, against the relaxed molecules far apart, ±0.1 kcal/mol):

pair                              interaction energy (kcal/mol)
CO[C@@](C)(O)S with ethanol, CCO  -9.1

23
CO[C@@](C)(O)S and CCO, interaction energy -9.1 kcal/mol
C 0.32 -1.81 1.27
O 0.90 -0.72 0.57
C 1.08 -0.95 -0.81
C 1.96 -2.14 -1.11
O -0.12 -1.13 -1.47
S 1.85 0.61 -1.43
H 0.02 -1.42 2.24
H -0.55 -2.20 0.74
H 1.04 -2.62 1.42
H 2.90 -2.05 -0.58
H 1.45 -3.06 -0.80
H 2.15 -2.19 -2.18
H -0.68 -0.35 -1.30
H 2.64 0.80 -0.37
C -1.90 2.94 0.81
C -1.76 1.48 0.46
O -1.30 1.29 -0.88
H -2.28 3.06 1.82
H -2.59 3.43 0.12
H -0.94 3.45 0.74
H -2.72 0.97 0.52
H -1.07 0.98 1.15
H -0.41 1.65 -0.94